Distorted molecules: computed forces (meV/Å, ±9) and positions (Å); atoms in the order of the SMILES, hydrogens last

C#C/C=C/[C@@H](C#C)C=O:

Energy above the relaxed shape: 3359 meV

C1: force (-8303, 9504, 768); at (-2.962, 2.322, 0.377)
C2: force (7977, -8189, -1079); at (-2.206, 1.487, 0.296)
C3: force (468, -173, 1143); at (-1.196, 0.438, 0.058)
C4: force (-2891, 3559, -2168); at (0.066, 0.425, 0.680)
C5: force (430, -1415, 2899); at (1.155, -0.459, 0.333)
C6: force (-2220, -9169, -3624); at (0.670, -1.626, -0.288)
C7: force (426, 5723, 1651); at (0.379, -2.824, -0.779)
C8: force (-8915, -3499, 3042); at (2.305, 0.125, -0.519)
O9: force (10978, 4283, 4268); at (3.191, 0.443, 0.044)
H10: force (1697, -2248, 6); at (-3.686, 3.216, 0.412)
H11: force (762, 898, 888); at (-1.572, -0.415, -0.579)
H12: force (-767, -1031, 214); at (0.433, 1.400, 1.097)
H13: force (-42, 33, -1354); at (1.595, -0.714, 1.359)
H14: force (1311, 1568, 1160); at (-0.202, -3.634, -1.331)
H15: force (-910, 158, -7812); at (1.961, 0.023, -1.400)

CCC(=O)O/N=C/[S@@](C)=O:

Energy above the relaxed shape: 6756 meV

C1: force (15210, 10294, -3604); at (0.575, 1.441, 3.322)
C2: force (-2407, 6583, 4301); at (0.667, 1.713, 1.794)
C3: force (-3544, -9768, -3350); at (0.501, 0.547, 1.143)
O4: force (1448, 4956, -1790); at (0.293, -0.625, 1.611)
O5: force (571, 445, 1719); at (0.230, 0.792, -0.267)
N6: force (2023, -1775, 6640); at (0.062, -0.356, -1.011)
C7: force (-2265, 5887, -9158); at (-0.200, -0.154, -2.141)
S8: force (-4403, 3512, -2090); at (-0.276, -1.450, -3.393)
C9: force (7660, -3600, -4352); at (-0.656, -2.625, -2.214)
O10: force (4510, -1127, 2440); at (-1.721, -1.115, -4.202)
H11: force (-249, -1656, 444); at (1.548, 1.088, 3.605)
H12: force (-1231, -2401, -2010); at (0.793, 2.531, 3.957)
H13: force (-12928, -6217, 4875); at (-0.184, 1.135, 3.587)
H14: force (-629, 128, -323); at (1.604, 2.240, 1.575)
H15: force (3456, -1914, -177); at (-0.410, 2.443, 1.605)
H16: force (904, -3759, 1690); at (-0.461, 1.088, -2.680)
H17: force (790, -640, 1369); at (-0.818, -3.384, -3.043)
H18: force (-1621, -235, -314); at (0.273, -2.773, -1.593)
H19: force (-7295, 1287, 3691); at (-1.549, -2.579, -1.943)

CSCOC(=O)/C=C\CCO:

Energy above the relaxed shape: 3338 meV

C1: force (5042, -4509, 1304); at (3.648, -0.493, -2.256)
S2: force (-1596, 1099, -222); at (4.148, 0.226, -0.714)
C3: force (479, -642, -521); at (2.467, 0.881, -0.338)
O4: force (-3867, 21, 377); at (1.726, -0.291, -0.006)
C5: force (5177, 6613, -439); at (0.248, 0.006, 0.261)
O6: force (-279, -3990, -11); at (-0.024, 1.240, 0.188)
C7: force (793, -5769, -2522); at (-0.408, -1.104, 0.750)
C8: force (-1630, 3758, 1464); at (-1.622, -1.247, 1.226)
C9: force (1213, 74, 2983); at (-2.410, 0.021, 1.683)
C10: force (587, -1701, -2115); at (-3.462, 0.404, 0.743)
O11: force (3597, 609, -3705); at (-2.920, 0.810, -0.454)
H12: force (-1209, 2641, -2438); at (3.387, 0.098, -3.018)
H13: force (-2835, 915, 529); at (4.752, -0.955, -2.599)
H14: force (-158, 223, 135); at (3.014, -1.369, -2.146)
H15: force (745, -608, 700); at (1.975, 1.454, -1.170)
H16: force (-181, 646, 551); at (2.593, 1.489, 0.529)
H17: force (-394, 2107, 1265); at (0.033, -2.103, 0.299)
H18: force (-216, -854, 106); at (-2.099, -2.182, 1.348)
H19: force (1350, 442, -1277); at (-2.978, -0.223, 2.671)
H20: force (-1818, -3128, -223); at (-1.689, 1.039, 1.832)
H21: force (47, 24, 995); at (-4.194, -0.346, 0.407)
H22: force (-2887, 2857, 2829); at (-3.838, 1.306, 0.933)
H23: force (-1961, -826, 231); at (-1.987, 1.194, -0.375)

COC/C(=N\Cc1ccc(OC)cc1)OC:

Energy above the relaxed shape: 656 meV

C1: force (-2102, -4423, -848); at (2.417, 0.100, -0.334)
O2: force (-674, 1006, -1375); at (1.901, 0.196, -1.643)
C3: force (1683, -492, 3380); at (1.794, -0.994, -2.433)
C4: force (-891, -609, 58); at (0.857, -1.963, -1.754)
N5: force (-251, 287, 193); at (-0.339, -1.779, -1.387)
C6: force (373, 318, -1917); at (-1.001, -0.499, -1.629)
C7: force (289, -322, 407); at (-1.145, 0.315, -0.383)
C8: force (-510, 24, -178); at (-1.708, -0.293, 0.754)
C9: force (646, 377, -948); at (-1.865, 0.425, 1.923)
C10: force (-1077, -1362, 2286); at (-1.377, 1.747, 1.960)
O11: force (-63, 1193, 258); at (-1.530, 2.336, 3.176)
C12: force (-581, -791, -519); at (-1.087, 3.711, 3.306)
C13: force (912, 1723, -1175); at (-0.785, 2.312, 0.902)
C14: force (-730, -1281, -398); at (-0.646, 1.607, -0.273)
O15: force (800, 582, -412); at (1.415, -3.179, -1.531)
C16: force (401, -1327, -892); at (0.585, -4.171, -0.969)
H17: force (1078, -169, 337); at (3.365, -0.382, -0.401)
H18: force (93, 2300, 982); at (2.438, 1.036, 0.073)
H19: force (1076, 1226, -451); at (1.719, -0.608, 0.261)
H20: force (-408, 70, -663); at (2.791, -1.477, -2.389)
H21: force (-259, 484, -1123); at (1.479, -0.748, -3.404)
H22: force (292, 160, 591); at (-1.973, -0.748, -2.104)
H23: force (-383, -390, 846); at (-0.469, 0.104, -2.422)
H24: force (172, 310, 134); at (-2.080, -1.316, 0.664)
H25: force (-268, -264, 532); at (-2.314, 0.019, 2.795)
H26: force (29, 350, 38); at (-0.012, 3.720, 3.131)
H27: force (452, -579, 692); at (-1.616, 4.382, 2.577)
H28: force (71, 91, -291); at (-1.321, 3.974, 4.338)
H29: force (62, -90, 72); at (-0.439, 3.337, 0.933)
H30: force (459, 441, -649); at (-0.191, 2.043, -1.122)
H31: force (-586, 748, -173); at (1.235, -5.075, -0.877)
H32: force (-439, 338, 797); at (0.245, -3.890, -0.004)
H33: force (334, 72, 408); at (-0.271, -4.374, -1.635)

C=CCCSSCOC(F)(F)F:

Energy above the relaxed shape: 3648 meV

C1: force (3028, -2188, -4760); at (-0.660, 2.249, 3.095)
C2: force (1309, 3978, 8209); at (-0.633, 1.553, 1.804)
C3: force (3695, -2809, 1688); at (0.584, 1.238, 1.154)
C4: force (-295, 5068, -4933); at (0.915, -0.485, 1.153)
S5: force (-2437, -173, 369); at (2.504, -0.839, 0.152)
S6: force (76, 491, -677); at (1.773, -0.309, -1.677)
C7: force (3471, -2542, 3302); at (0.780, -1.683, -2.358)
O8: force (3872, -2555, 2354); at (-0.475, -1.812, -1.679)
C9: force (-3643, 3894, -5928); at (-1.408, -1.281, -2.246)
F10: force (-994, -1017, 502); at (-2.542, -1.324, -1.654)
F11: force (-34, -1717, -579); at (-1.205, 0.101, -2.453)
F12: force (-213, 1741, 2795); at (-1.542, -1.906, -3.626)
H13: force (-2793, 162, 844); at (-1.420, 2.530, 3.712)
H14: force (499, 33, -493); at (0.259, 2.589, 3.553)
H15: force (-3504, -1734, -1737); at (-1.512, 1.112, 1.666)
H16: force (-1326, -501, -196); at (1.519, 1.746, 1.546)
H17: force (142, 587, -3670); at (0.453, 1.521, 0.197)
H18: force (976, -1473, 5075); at (1.071, -0.650, 2.099)
H19: force (164, -1253, -509); at (-0.050, -0.787, 0.794)
H20: force (-1381, 2012, -1530); at (1.369, -2.643, -1.933)
H21: force (-613, -7, -127); at (0.786, -1.615, -3.433)

C=C/C=N\S:

Energy above the relaxed shape: 464 meV

C1: force (-822, 1108, -217); at (-0.767, -1.211, -1.365)
C2: force (3218, -2709, 1340); at (-0.552, -0.183, -0.522)
C3: force (-1110, 2999, -318); at (0.637, -0.313, 0.446)
N4: force (51, -2123, -370); at (1.037, 0.681, 1.222)
S5: force (-1490, -1071, -2077); at (0.193, 2.129, 1.458)
H6: force (-268, 162, -204); at (-1.577, -1.180, -2.070)
H7: force (413, -129, 551); at (-0.166, -2.093, -1.469)
H8: force (-1221, 963, -302); at (-1.025, 0.744, -0.441)
H9: force (-120, 296, 151); at (1.262, -1.208, 0.398)
H10: force (1350, 506, 1449); at (0.926, 2.567, 2.398)

C[C@@H]1C=C1CN:

Energy above the relaxed shape: 303 meV

C1: force (-443, -225, 1314); at (1.494, 1.031, -1.398)
C2: force (-114, 1343, -2689); at (0.071, 0.968, -0.849)
C3: force (-52, -463, 913); at (-0.262, 1.191, 0.562)
C4: force (-201, 1531, 1331); at (-0.377, -0.043, 0.110)
C5: force (2152, -752, 822); at (-0.727, -1.429, 0.376)
N6: force (-2439, 1483, 1065); at (-1.074, -1.777, 1.742)
H7: force (196, -71, -427); at (2.144, 0.701, -0.578)
H8: force (235, -263, -306); at (1.588, 0.397, -2.263)
H9: force (40, 304, -161); at (1.769, 2.043, -1.654)
H10: force (444, -544, 563); at (-0.655, 1.377, -1.606)
H11: force (-28, -623, -428); at (-0.306, 1.949, 1.350)
H12: force (-851, -618, -793); at (-1.517, -1.706, -0.266)
H13: force (-735, 228, -304); at (0.180, -2.040, 0.152)
H14: force (1463, -1289, -498); at (-1.924, -1.178, 2.011)
H15: force (332, -43, -401); at (-0.390, -1.467, 2.425)

FC(F)(F)Oc1cccnc1C(F)(F)F:

Energy above the relaxed shape: 1370 meV

F1: force (-1103, -2034, 637); at (2.123, 1.899, 1.092)
C2: force (3536, 5694, 3932); at (1.342, 1.000, 1.865)
F3: force (150, -1281, -706); at (0.442, 1.867, 2.437)
F4: force (-1401, 64, -2138); at (2.159, 0.617, 2.917)
O5: force (-54, -2198, -222); at (0.866, 0.006, 1.262)
C6: force (-2081, -802, -3370); at (0.083, 0.161, 0.191)
C7: force (1315, -3415, 1178); at (-0.398, 1.380, -0.365)
C8: force (-1928, -216, -2732); at (-1.164, 1.341, -1.473)
C9: force (2390, -850, 4091); at (-1.542, 0.120, -2.093)
N10: force (-76, 1613, -1225); at (-1.130, -1.077, -1.519)
C11: force (-847, 2565, 333); at (-0.288, -1.062, -0.488)
C12: force (757, -3679, 1367); at (0.137, -2.370, 0.031)
F13: force (-1676, 180, -928); at (1.505, -2.504, 0.132)
F14: force (1417, 2425, 2226); at (-0.374, -3.429, -0.772)
F15: force (-168, 253, -2307); at (-0.251, -2.579, 1.361)
H16: force (582, 2344, 1127); at (-0.050, 2.260, 0.007)
H17: force (290, -689, 225); at (-1.518, 2.295, -1.904)
H18: force (-1105, 26, -1488); at (-2.149, 0.022, -2.922)